**Calculated deprotonation enthalpies (isolated molecules, 298.15 K, machine-learned potential, ±2 kJ/mol)**

**N#Cc1cccc(NCC2CC2)c1**

ion formed: atom; deprotonation enthalpy (kJ/mol)
N#Cc1cccc([N-]CC2CC2)c1: N; 1467

**N#Cc1cccc(NCCN)c1**

N#Cc1cccc([N-]CCN)c1: N; 1462

**N#Cc1cccc(NCCO)c1**

N#Cc1cccc([N-]CCO)c1: N; 1439
N#Cc1cccc(NCC[O-])c1: O; 1486

**N#Cc1cccc(NCCc2ccccc2)c1**

N#Cc1cccc([N-]CCc2ccccc2)c1: N; 1466

**N#Cc1cccc(NCF)c1**

N#Cc1cccc([N-]CF)c1: N; 1447

**N#Cc1cccc(NC[N+](=O)[O-])c1**

N#Cc1cccc([N-]C[N+](=O)[O-])c1: N; 1414
N#Cc1cccc(N[CH-][N+](=O)[O-])c1: C; 1423

**N#Cc1cccc(NCc2ccccc2)c1**

N#Cc1cccc([N-]Cc2ccccc2)c1: N; 1460

**NC(=O)CNc1cccc(Br)c1**

NC(=O)C[N-]c1cccc(Br)c1: N; 1445
[NH-]C(=O)CNc1cccc(Br)c1: N; 1446
NC(=O)[CH-]Nc1cccc(Br)c1: C; 1515